## Proton affinities of OCCC1CCNN1, calculated (gas phase, 298.15 K, ±0.5 kcal/mol)

ion formed	atom	proton affinity (kcal/mol)
OCCC1CCN[NH2+]1	N	229.8
OCCC1CC[NH2+]N1	N	228.0